## Bond dissociation enthalpies, calculated (isolated molecules, 298.15 K, some bonds left out, ±0.02 eV)

### CCC(Cl)c1ccco1

bond,radicals formed,bond dissociation enthalpy (eV)
C-Cl,CC[CH]c1ccco1 + chlorine atom ([Cl]),3.009
C-C,ethyl radical ([CH2]C) + Cl[CH]c1ccco1,3.269
C-H,CC[C](Cl)c1ccco1 + hydrogen atom ([H]),3.626
C-C,methyl radical ([CH3]) + [CH2]C(Cl)c1ccco1,3.918
C-H,C[CH]C(Cl)c1ccco1 + hydrogen atom ([H]),4.258
C-H,[CH2]CC(Cl)c1ccco1 + hydrogen atom ([H]),4.414
C-C,CC[CH]Cl + [c]1ccco1,4.724
C-H,CCC(Cl)c1cc[c]o1 + hydrogen atom ([H]),5.200
C-H,CCC(Cl)c1c[c]co1 + hydrogen atom ([H]),5.205
C-H,CCC(Cl)c1[c]cco1 + hydrogen atom ([H]),5.211

### CS(=O)(=O)C1CCCC(C(N)=O)N1

bond,radicals formed,bond dissociation enthalpy (eV)
C-S,C[S](=O)=O + NC(=O)C1CCC[CH]N1,2.875
C-S,methyl radical ([CH3]) + NC(=O)C1CCCC([S](=O)=O)N1,2.946
C-C,CS(=O)(=O)C1CCC[CH]N1 + N[C]=O,3.528
C-H,CS(=O)(=O)[C]1CCCC(C(N)=O)N1 + hydrogen atom ([H]),3.771
N-H,CS(=O)(=O)C1CCCC(C(N)=O)[N]1 + hydrogen atom ([H]),4.142
C-H,CS(=O)(=O)C1[CH]CCC(C(N)=O)N1 + hydrogen atom ([H]),4.302
C-H,CS(=O)(=O)C1C[CH]CC(C(N)=O)N1 + hydrogen atom ([H]),4.308
C-H,CS(=O)(=O)C1CC[CH]C(C(N)=O)N1 + hydrogen atom ([H]),4.353
C-N,CS(=O)(=O)C1CCCC([C]=O)N1 + amino radical ([NH2]),4.358
C-H,[CH2]S(=O)(=O)C1CCCC(C(N)=O)N1 + hydrogen atom ([H]),4.557
N-H,CS(=O)(=O)C1CCCC(C([NH])=O)N1 + hydrogen atom ([H]),4.934